**Calculated isomers (isolated molecules, 298.15 K)**

C12H22 (±0.5 kcal/mol)

isomer: relative enthalpy (kcal/mol)
C=CC[C@H]1CC[C@H](C(C)C)CC1: 0.0
C[C@@H](C(C)(C)C)[C@@]12CCC[C@@H]1C2: 7.0

C14H12BrN (±0.3 kcal/mol)

Nc1ccc(/C=C/c2cccc(Br)c2)cc1: 0.0
Nc1ccc(/C=C\c2cccc(Br)c2)cc1: 2.8